Bonds broken and formed (computed, gas phase, 298.15 K, bond dissociation enthalpies in kcal/mol, ±0.5 kcal/mol):

C=Cc1cocc1C(=O)O + F → C=Cc1cocc1F + O=CO; broken C-C in C=Cc1cocc1C(=O)O 112.3, F-H in F 136.3; formed C-F in C=Cc1cocc1F 126.8, C-H in O=CO 98.4; ΔH 248.6 - 225.2 = 23.4 kcal/mol